# Conformers, computed (isolated molecules, atoms numbered as in the SMILES, hydrogens last, machine-learned potential, ±0.004 eV)

## OB(O)[C@H]1CC[C@H](CCl)CC1

conformer: shape | relative energy (eV)
- 1: H12-O1-B2-O3 0°; O1-B2-O3-H13 -180°; O1-B2-C4-C5 54°; C6-C7-C8-Cl9 65°; B2 on C4 equatorial; C8 on C7 equatorial | 0.000
- 2: H12-O1-B2-O3 -1°; O1-B2-O3-H13 -180°; O1-B2-C4-C5 49°; C6-C7-C8-Cl9 -63°; B2 on C4 equatorial; C8 on C7 equatorial | 0.009
- 3: H12-O1-B2-O3 179°; O1-B2-O3-H13 -180°; O1-B2-C4-C5 56°; C6-C7-C8-Cl9 65°; B2 on C4 equatorial; C8 on C7 equatorial | 0.099
- 4: H12-O1-B2-O3 0°; O1-B2-O3-H13 0°; O1-B2-C4-C5 -10°; C6-C7-C8-Cl9 173°; B2 on C4 equatorial; C8 on C7 equatorial | 0.120
- 5: H12-O1-B2-O3 0°; O1-B2-O3-H13 1°; O1-B2-C4-C5 49°; C6-C7-C8-Cl9 -63°; B2 on C4 equatorial; C8 on C7 equatorial | 0.135

## OB(O)[C@H]1CC[C@@H](F)CC1

- 1: H11-O1-B2-O3 -179°; O1-B2-O3-H12 0°; O1-B2-C4-C5 -123°; B2 on C4 equatorial; F8 on C7 axial | 0.000
- 2: H11-O1-B2-O3 -1°; O1-B2-O3-H12 -179°; O1-B2-C4-C5 -105°; B2 on C4 equatorial; F8 on C7 axial | 0.032
- 3: H11-O1-B2-O3 -180°; O1-B2-O3-H12 180°; O1-B2-C4-C5 -119°; B2 on C4 equatorial; F8 on C7 axial | 0.105
- 4: H11-O1-B2-O3 -1°; O1-B2-O3-H12 1°; O1-B2-C4-C5 135°; B2 on C4 equatorial; F8 on C7 axial | 0.144

## OB(O)[C@H]1CC[C@H](F)CC1

- 1: H11-O1-B2-O3 180°; O1-B2-O3-H12 0°; O1-B2-C4-C5 0°; B2 on C4 equatorial; F8 on C7 equatorial | 0.000
- 2: H11-O1-B2-O3 0°; O1-B2-O3-H12 0°; O1-B2-C4-C5 169°; B2 on C4 equatorial; F8 on C7 equatorial | 0.117
- 3: H11-O1-B2-O3 -1°; O1-B2-O3-H12 0°; O1-B2-C4-C5 133°; B2 on C4 equatorial; F8 on C7 equatorial | 0.123
- 4: H11-O1-B2-O3 -1°; O1-B2-O3-H12 1°; O1-B2-C4-C5 13° | 0.364
- 5: H11-O1-B2-O3 -1°; O1-B2-O3-H12 1°; O1-B2-C4-C5 -85° | 0.374

## OB(O)[C@H]1CC[C@H](O)CC1

- 1: H11-O1-B2-O3 180°; O1-B2-O3-H12 0°; O1-B2-C4-C5 4°; C6-C7-O8-H19 56°; B2 on C4 equatorial; O8 on C7 equatorial | 0.000
- 2: H11-O1-B2-O3 -180°; O1-B2-O3-H12 180°; O1-B2-C4-C5 178°; C6-C7-O8-H19 -64°; B2 on C4 equatorial; O8 on C7 equatorial | 0.108
- 3: H11-O1-B2-O3 2°; O1-B2-O3-H12 -1°; O1-B2-C4-C5 -155°; C6-C7-O8-H19 54°; B2 on C4 axial; O8 on C7 axial | 0.152

## OB(O)[C@H]1CC[C@H](c2ccc(Cl)cc2)CC1

- 1: H17-O1-B2-O3 0°; O1-B2-O3-H18 -180°; O1-B2-C4-C5 52°; C6-C7-C8-C9 -61°; B2 on C4 equatorial; C8 on C7 equatorial | 0.000
- 2: H17-O1-B2-O3 180°; O1-B2-O3-H18 -180°; O1-B2-C4-C5 56°; C6-C7-C8-C9 119°; B2 on C4 equatorial; C8 on C7 equatorial | 0.101

## OB(O)[C@H]1CC[C@H](c2ccc(F)cc2)CC1

- 1: H17-O1-B2-O3 0°; O1-B2-O3-H18 180°; O1-B2-C4-C5 179°; C6-C7-C8-C9 119°; B2 on C4 equatorial; C8 on C7 equatorial | 0.000
- 2: H17-O1-B2-O3 0°; O1-B2-O3-H18 179°; O1-B2-C4-C5 -22°; C6-C7-C8-C9 118°; B2 on C4 equatorial; C8 on C7 equatorial | 0.018
- 3: H17-O1-B2-O3 0°; O1-B2-O3-H18 0°; O1-B2-C4-C5 -14°; C6-C7-C8-C9 119°; B2 on C4 equatorial; C8 on C7 equatorial | 0.128
- 4: H17-O1-B2-O3 180°; O1-B2-O3-H18 0°; O1-B2-C4-C5 173°; C6-C7-C8-C9 122° | 0.312
- 5: H17-O1-B2-O3 -1°; O1-B2-O3-H18 -1°; O1-B2-C4-C5 172°; C6-C7-C8-C9 122° | 0.427